Relaxed molecules, computed positions (Å). Atoms in no particular order

{"atoms": ["H", "H", "H", "C", "C", "H", "O", "H", "C", "H", "C", "H", "H", "H", "H", "N", "C", "H", "C", "C", "Br", "H", "H", "H", "C", "H", "H"],
 "positions": [[2.088, 1.106, 3.445], [-1.7, 2.448, -0.623], [-2.432, -1.057, -1.597], [-1.138, 0.369, -0.586], [-0.66, -0.695, 0.432], [-0.702, -1.676, -0.04], [1.808, -0.965, 0.44], [-1.966, 1.669, 0.943], [-0.168, 0.497, -1.76], [-0.111, -0.43, -2.332], [-2.5, -0.085, -1.105], [1.201, -2.924, 0.098], [2.811, -0.193, 2.438], [2.718, -2.384, -0.645], [-0.513, 1.279, -2.437], [0.816, 0.378, 1.988], [1.697, -2.1, -0.411], [0.834, 0.766, -1.425], [2.133, 0.655, 2.463], [-1.289, 1.731, 0.089], [3.007, 2.025, 1.347], [-2.89, 0.633, -1.828], [-3.22, -0.166, -0.289], [-1.357, -0.7, 1.269], [0.7, -0.427, 1.005], [-0.336, 2.108, 0.45], [1.171, -1.861, -1.331]]}

Bonds of each atom but hydrogen, with their lengths:
C4: C5 1.548, C9 1.528, C11 1.527, C20 1.528
C5: C4 1.548, H6 1.089, H24 1.089, C25 1.500
O7: C17 1.423, C25 1.355
C9: C4 1.528, H10 1.091, H15 1.090, H18 1.090
C11: H3 1.092, C4 1.527, H22 1.091, H23 1.091
N16: C19 1.427, C25 1.276
C17: O7 1.423, H12 1.088, H14 1.085, H27 1.086
C19: H1 1.082, H13 1.086, N16 1.427, Br21 1.971
C20: H2 1.091, C4 1.528, H8 1.092, H26 1.087
Br21: C19 1.971
C25: C5 1.500, O7 1.355, N16 1.276

Double bond: N16=C25

SMILES: CO/C(CC(C)(C)C)=N\CBr

Atoms in the order of the SMILES: C17, O7, C25, C5, C4, C9, C11, C20, N16, C19, Br21

{"atoms": ["H", "Br", "C", "H", "H", "C", "H", "H", "Br", "O", "C", "C", "H", "H", "H"],
 "positions": [[0.657, -1.382, -1.306], [2.25, -2.98, -0.297], [0.729, -0.843, 0.793], [-2.379, 1.642, 0.341], [0.542, 1.264, 0.362], [-0.094, 0.418, 0.646], [-1.237, 2.174, -0.914], [-2.583, 1.092, -1.336], [2.652, 0.054, -1.135], [-1.07, 0.19, -0.345], [1.376, -1.265, -0.508], [-1.854, 1.34, -0.57], [0.08, -1.66, 1.111], [1.496, -0.702, 1.555], [-0.57, 0.658, 1.603]]}

Bonds of each atom but hydrogen, with their lengths:
Br2: C11 1.936
C3: C6 1.513, C11 1.513, H13 1.091, H14 1.090
C6: C3 1.513, H5 1.096, O10 1.409, H15 1.095
Br9: C11 1.939
O10: C6 1.409, C12 1.410
C11: H1 1.080, Br2 1.936, C3 1.513, Br9 1.939
C12: H4 1.094, H7 1.093, H8 1.086, O10 1.410

SMILES: COCCC(Br)Br

Atoms in the order of the SMILES: C12, O10, C6, C3, C11, Br9, Br2